Calculated electron affinities of radicals (isolated molecules, 298.15 K, ±2 kJ/mol):

radical: anion | electron affinity (kJ/mol)
c1cc2c([nH]1)[N]CCC2: c1cc2c([nH]1)[N-]CCC2 | 78
c1cc2c(c(OCc3ccc4ccccc4c3)c1)CC[N]C2: c1cc2c(c(OCc3ccc4ccccc4c3)c1)CC[N-]C2 | 96
C1=CC2=C([N]1)NCCC2: c1cc2c([n-]1)NCCC2 | 135
C1=CC2=C(CCS2)[N]1: c1cc2c([n-]1)CCS2 | 192
C1=CC2=C(CSCC2)[N]1: c1cc2c([n-]1)CSCC2 | 214